A distorted molecule: calculated positions (Å), relaxed positions (Å), forces (kcal/mol/Å, ±0.2) and work on the way back, half of force times distance (kcal/mol); atoms in the order of the SMILES, hydrogens last

# C#C[C@H]1CC[C@@H]([C@@H]2CO2)CC1

atom x y z x0 y0 z0 Fx Fy Fz work
C1 0.205 -3.499 -1.058 0.256 -3.452 -0.842 -147.6 228.4 232.8 26.7
C2 -0.304 -2.672 -0.136 -0.163 -2.690 -0.006 95.6 -111.1 -134.6 -1.0
C3 -0.582 -1.669 0.930 -0.663 -1.742 0.994 -203.5 -100.3 -88.9 9.1
C4 0.424 -1.045 1.506 0.485 -0.903 1.574 153.2 202.4 90.0 22.1
C5 1.160 0.070 0.603 1.076 0.037 0.530 -39.0 -17.6 -76.4 4.7
C6 0.039 1.062 -0.057 0.004 0.945 -0.070 105.4 -97.9 -54.7 4.2
C7 0.684 1.868 -1.319 0.598 1.837 -1.120 -194.6 128.9 420.1 48.2
C8 1.030 3.126 -0.688 1.079 3.181 -0.812 61.9 59.3 -124.9 10.9
O9 -0.216 2.884 -1.477 -0.169 2.988 -1.486 9.0 55.8 -18.3 3.2
C10 -0.932 0.130 -0.561 -1.141 0.118 -0.650 -202.8 32.2 -43.7 22.9
C11 -1.853 -0.786 0.446 -1.733 -0.820 0.394 231.7 118.6 36.0 10.9
H12 0.674 -4.114 -1.604 0.618 -4.132 -1.573 67.8 -100.5 -90.3 -2.4
H13 -1.163 -2.230 1.587 -1.113 -2.325 1.802 -4.8 -36.7 46.3 6.6
H14 1.177 -1.616 1.877 1.256 -1.560 1.977 51.0 -53.1 15.9 1.3
H15 0.232 -0.428 2.452 0.085 -0.318 2.407 -20.7 -20.8 -24.3 0.9
H16 1.440 -0.605 -0.389 1.533 -0.556 -0.268 3.9 44.4 54.5 4.6
H17 1.963 0.737 0.981 1.869 0.640 0.977 -4.2 -28.8 5.0 1.6
H18 -0.453 1.667 0.595 -0.397 1.590 0.720 -14.4 53.5 44.7 0.3
H19 1.017 1.442 -1.977 1.040 1.325 -1.972 156.2 -181.1 -289.0 11.7
H20 0.841 3.531 0.296 0.993 3.547 0.204 9.0 -13.9 0.7 0.5
H21 1.942 3.663 -1.476 1.858 3.629 -1.416 -66.3 -18.3 66.2 5.1
H22 -1.894 0.760 -1.005 -1.910 0.785 -1.042 45.5 -5.3 22.4 -0.8
H23 -0.807 -0.235 -1.544 -0.763 -0.472 -1.491 28.0 -39.2 -13.9 4.9
H24 -2.402 -1.415 -0.003 -2.534 -1.419 -0.041 -109.2 -89.0 -73.7 8.8
H25 -2.171 -0.130 1.253 -2.166 -0.234 1.208 -11.5 -10.1 -1.8 0.5

Sum of the work: 205.6 kcal/mol. Energy above the relaxed shape: 202.9 kcal/mol